Calculated reaction enthalpies from bond strengths (isolated molecules, 298.15 K, bond dissociation enthalpies in kcal/mol, machine-learned potential, ±0.5 kcal/mol):

CC(=O)CC(Cl)CF + Cl → FCCl + CC(=O)CCCl
Broken: C-C in CC(=O)CC(Cl)CF 90.1, Cl-H in Cl 103.0
Formed: C-Cl in FCCl 84.9, C-H in CC(=O)CCCl 98.3
ΔH = 193.1 - 183.2 = 9.9 kcal/mol

O=CC1CN(C2CC2)CCO1 + O → O=CO + C1CN(C2CC2)CCO1
Broken: C-C in O=CC1CN(C2CC2)CCO1 80.6, O-H in O 118.6
Formed: C-O in O=CO 109.2, C-H in C1CN(C2CC2)CCO1 97.1
ΔH = 199.2 - 206.3 = -7.1 kcal/mol

C#CCC(=O)CC=O + CCl → C + C#CC(Cl)C(=O)CC=O
Broken: H-C in C#CCC(=O)CC=O 84.8, C-Cl in CCl 83.6
Formed: H-C in C 104.7, C-Cl in C#CC(Cl)C(=O)CC=O 62.8
ΔH = 168.4 - 167.5 = 0.9 kcal/mol